Conformers, computed (isolated molecules, atoms numbered as in the SMILES, hydrogens last, ±0.4 kJ/mol)

C=CCC/C(=N\Cc1ccc([N+](=O)[O-])cc1)OC

{"conformer": "1", "shape": "C1-C2-C3-C4 -116°; C2-C3-C4-C5 60°; C3-C4-C5-N6 -123°; C5-N6-C7-C8 90°; N6-C7-C8-C9 -159°", "energy_above_the_lowest_kj_per_mol": 0.00}
{"conformer": "2", "shape": "C1-C2-C3-C4 116°; C2-C3-C4-C5 62°; C3-C4-C5-N6 -105°; C5-N6-C7-C8 -86°; N6-C7-C8-C9 -37°", "energy_above_the_lowest_kj_per_mol": 2.30}
{"conformer": "3", "shape": "C1-C2-C3-C4 -111°; C2-C3-C4-C5 62°; C3-C4-C5-N6 -114°; C5-N6-C7-C8 -82°; N6-C7-C8-C9 154°", "energy_above_the_lowest_kj_per_mol": 3.07}
{"conformer": "4", "shape": "C1-C2-C3-C4 -1°; C2-C3-C4-C5 180°; C3-C4-C5-N6 -92°; C5-N6-C7-C8 -88°; N6-C7-C8-C9 -27°", "energy_above_the_lowest_kj_per_mol": 3.83}
{"conformer": "5", "shape": "C1-C2-C3-C4 118°; C2-C3-C4-C5 179°; C3-C4-C5-N6 -92°; C5-N6-C7-C8 -90°; N6-C7-C8-C9 141°", "energy_above_the_lowest_kj_per_mol": 4.42}

N#Cc1csc(CN)n1

{"conformer": "1", "shape": "S5-C6-C7-N8 -179°; C6-C7-N8-H13 57°", "energy_above_the_lowest_kj_per_mol": 0.00}
{"conformer": "2", "shape": "S5-C6-C7-N8 -103°; C6-C7-N8-H13 -61°", "energy_above_the_lowest_kj_per_mol": 3.08}
{"conformer": "3", "shape": "S5-C6-C7-N8 -68°; C6-C7-N8-H13 -170°", "energy_above_the_lowest_kj_per_mol": 9.72}

OCCn1ccnn1

{"conformer": "1", "shape": "H9-O1-C2-C3 -58°; O1-C2-C3-N4 73°; C2-C3-N4-C5 140°; hydrogen bond O1-H···N8 2.09 Å", "energy_above_the_lowest_kj_per_mol": 0.00}
{"conformer": "2", "shape": "H9-O1-C2-C3 -76°; O1-C2-C3-N4 62°; C2-C3-N4-C5 -101°", "energy_above_the_lowest_kj_per_mol": 4.97}
{"conformer": "3", "shape": "H9-O1-C2-C3 166°; O1-C2-C3-N4 -69°; C2-C3-N4-C5 75°", "energy_above_the_lowest_kj_per_mol": 6.00}
{"conformer": "4", "shape": "H9-O1-C2-C3 -79°; O1-C2-C3-N4 -69°; C2-C3-N4-C5 62°", "energy_above_the_lowest_kj_per_mol": 10.84}
{"conformer": "5", "shape": "H9-O1-C2-C3 80°; O1-C2-C3-N4 178°; C2-C3-N4-C5 -92°", "energy_above_the_lowest_kj_per_mol": 12.08}

C#Cc1ccnc(C#C[C@H]2C[C@H]2NC)c1CCCc1cnn[nH]1

{"conformer": "1", "shape": "C11-C12-N13-C14 154°; C7-C15-C16-C17 -102°; C15-C16-C17-C18 67°; C16-C17-C18-C19 -75°; C17-C18-C19-C20 -46°; hydrogen bond N23-H···N13 1.95 Å", "energy_above_the_lowest_kj_per_mol": 0.00}
{"conformer": "2", "shape": "C11-C12-N13-C14 -109°; C7-C15-C16-C17 -77°; C15-C16-C17-C18 170°; C16-C17-C18-C19 -170°; C17-C18-C19-C20 -119°; hydrogen bond N23-H···N13 1.96 Å", "energy_above_the_lowest_kj_per_mol": 5.77}
{"conformer": "3", "shape": "C11-C12-N13-C14 -91°; C7-C15-C16-C17 -81°; C15-C16-C17-C18 176°; C16-C17-C18-C19 -177°; C17-C18-C19-C20 7°", "energy_above_the_lowest_kj_per_mol": 25.52}
{"conformer": "4", "shape": "C11-C12-N13-C14 153°; C7-C15-C16-C17 -103°; C15-C16-C17-C18 66°; C16-C17-C18-C19 71°; C17-C18-C19-C20 27°", "energy_above_the_lowest_kj_per_mol": 26.23}

C#Cc1ccnc(C#C[C@H]2C[C@@H]2NC)c1CCCc1cnn[nH]1

{"conformer": "1", "shape": "C11-C12-N13-C14 -157°; C7-C15-C16-C17 -94°; C15-C16-C17-C18 -171°; C16-C17-C18-C19 -69°; C17-C18-C19-C20 -101°", "energy_above_the_lowest_kj_per_mol": 0.00}
{"conformer": "2", "shape": "C11-C12-N13-C14 84°; C7-C15-C16-C17 -110°; C15-C16-C17-C18 67°; C16-C17-C18-C19 79°; C17-C18-C19-C20 97°", "energy_above_the_lowest_kj_per_mol": 2.23}
{"conformer": "3", "shape": "C11-C12-N13-C14 -158°; C7-C15-C16-C17 -102°; C15-C16-C17-C18 51°; C16-C17-C18-C19 -83°; C17-C18-C19-C20 -60°", "energy_above_the_lowest_kj_per_mol": 7.17}
{"conformer": "4", "shape": "C11-C12-N13-C14 -158°; C7-C15-C16-C17 -76°; C15-C16-C17-C18 -66°; C16-C17-C18-C19 72°; C17-C18-C19-C20 46°", "energy_above_the_lowest_kj_per_mol": 8.57}
{"conformer": "5", "shape": "C11-C12-N13-C14 -158°; C7-C15-C16-C17 -99°; C15-C16-C17-C18 63°; C16-C17-C18-C19 -180°; C17-C18-C19-C20 -112°", "energy_above_the_lowest_kj_per_mol": 11.11}

CC(=O)/C=C/C=C/C=C/Oc1ccccc1

{"conformer": "1", "shape": "C1-C2-C4-C5 1°; C4-C5-C6-C7 -179°; C6-C7-C8-C9 -180°; C8-C9-O10-C11 159°; C9-O10-C11-C12 -34°", "energy_above_the_lowest_kj_per_mol": 0.00}
{"conformer": "2", "shape": "C1-C2-C4-C5 -179°; C4-C5-C6-C7 -179°; C6-C7-C8-C9 -179°; C8-C9-O10-C11 160°; C9-O10-C11-C12 -31°", "energy_above_the_lowest_kj_per_mol": 0.79}
{"conformer": "3", "shape": "C1-C2-C4-C5 180°; C4-C5-C6-C7 180°; C6-C7-C8-C9 180°; C8-C9-O10-C11 -1°; C9-O10-C11-C12 95°", "energy_above_the_lowest_kj_per_mol": 2.33}
{"conformer": "4", "shape": "C1-C2-C4-C5 -178°; C4-C5-C6-C7 -179°; C6-C7-C8-C9 -179°; C8-C9-O10-C11 2°; C9-O10-C11-C12 -94°", "energy_above_the_lowest_kj_per_mol": 2.38}
{"conformer": "5", "shape": "C1-C2-C4-C5 0°; C4-C5-C6-C7 180°; C6-C7-C8-C9 29°; C8-C9-O10-C11 -153°; C9-O10-C11-C12 30°", "energy_above_the_lowest_kj_per_mol": 12.26}